Enthalpies of homolysis of CC(C)CCCCO[N+](=O)[O-] (computed, isolated molecules, 298.15 K, ±2 kJ/mol):

bond: radicals formed; enthalpy of homolysis (kJ/mol)
N-O: CC(C)CCCC[O] + O=[N+][O-]; 175
C-O: [CH2]CCCC(C)C + [O][N+](=O)[O-]; 350
C-C: C[CH]C + [CH2]CCCO[N+](=O)[O-]; 365
C-C: [CH3] + C[CH]CCCCO[N+](=O)[O-]; 369
C-C: [CH2]C(C)C + [CH2]CCO[N+](=O)[O-]; 374
C-C: [CH2]CC(C)C + [CH2]CO[N+](=O)[O-]; 377
C-C: [CH2]CCC(C)C + [CH2]O[N+](=O)[O-]; 379
C-H: C[C](C)CCCCO[N+](=O)[O-] + [H]; 406
C-H: CC(C)CCC[CH]O[N+](=O)[O-] + [H]; 412
C-H: CC(C)C[CH]CCO[N+](=O)[O-] + [H]; 414
C-H: CC(C)[CH]CCCO[N+](=O)[O-] + [H]; 415
C-H: CC(C)CC[CH]CO[N+](=O)[O-] + [H]; 416
C-H: [CH2]C(C)CCCCO[N+](=O)[O-] + [H]; 426